# Computed bond dissociation enthalpies (gas phase, 298.15 K, ±0.6 kcal/mol)

## CS(=O)(=O)C=S

bond: radicals formed | bond dissociation enthalpy (kcal/mol)
C-S: C[S](=O)=O + [CH]=S | 59.9
C-S: methyl radical, [CH3] + O=[S](=O)C=S | 74.1
C-H: CS(=O)(=O)[C]=S + hydrogen atom, [H] | 92.3
C-H: [CH2]S(=O)(=O)C=S + hydrogen atom, [H] | 104.5

## O=CC(NC(=O)c1ccccc1)C1CC1

C-C: formyl radical, [CH]=O + O=C(N[CH]C1CC1)c1ccccc1 | 77.2
C-C: O=C[CH]NC(=O)c1ccccc1 + [CH]1CC1 | 79.5
C-N: O=C[CH]C1CC1 + [NH]C(=O)c1ccccc1 | 83.7
C-H: O=C[C](NC(=O)c1ccccc1)C1CC1 + hydrogen atom, [H] | 84.9
C-H: O=[C]C(NC(=O)c1ccccc1)C1CC1 + hydrogen atom, [H] | 91.8
C-N: [NH]C(C=O)C1CC1 + O=[C]c1ccccc1 | 98.3
C-C: O=[C]NC(C=O)C1CC1 + phenyl radical, [c]1ccccc1 | 102.1
C-H: O=CC(NC(=O)c1ccccc1)[C]1CC1 + hydrogen atom, [H] | 107.3
C-H: O=CC(NC(=O)c1ccccc1)C1[CH]C1 + hydrogen atom, [H] | 108.6
N-H: O=CC([N]C(=O)c1ccccc1)C1CC1 + hydrogen atom, [H] | 108.8
C-H: O=CC(NC(=O)c1[c]cccc1)C1CC1 + hydrogen atom, [H] | 111.2
C-H: O=CC(NC(=O)c1c[c]ccc1)C1CC1 + hydrogen atom, [H] | 112.8
C-H: O=CC(NC(=O)c1cc[c]cc1)C1CC1 + hydrogen atom, [H] | 112.9

## COc1nc(N(C)C)c[nH]1

C-O: methyl radical, [CH3] + CN(C)c1c[nH]c([O])n1 | 47.1
C-N: C[N]c1c[nH]c(OC)n1 + methyl radical, [CH3] | 65.3
N-H: COC1=NC(N(C)C)=C[N]1 + hydrogen atom, [H] | 74.9
C-H: [CH2]N(C)c1c[nH]c(OC)n1 + hydrogen atom, [H] | 91.7
C-H: [CH2]Oc1nc(N(C)C)c[nH]1 + hydrogen atom, [H] | 99.0
C-N: COc1n[c]c[nH]1 + C[N]C | 101.7
C-H: COc1nc(N(C)C)[c][nH]1 + hydrogen atom, [H] | 106.1
C-O: methoxy radical, C[O] + CN(C)c1c[nH][c]n1 | 109.8

## COCc1ccc(-c2ccc(N)cc2)[nH]1

C-O: methoxy radical, C[O] + [CH2]c1ccc(-c2ccc(N)cc2)[nH]1 | 69.8
C-H: CO[CH]c1ccc(-c2ccc(N)cc2)[nH]1 + hydrogen atom, [H] | 82.8
C-O: methyl radical, [CH3] + Nc1ccc(-c2ccc(C[O])[nH]2)cc1 | 83.8
N-H: COCC1=CC=C(c2ccc(N)cc2)[N]1 + hydrogen atom, [H] | 85.0
N-H: COCc1ccc(-c2ccc([NH])cc2)[nH]1 + hydrogen atom, [H] | 87.7
C-H: [CH2]OCc1ccc(-c2ccc(N)cc2)[nH]1 + hydrogen atom, [H] | 96.6
C-N: COCc1ccc(-c2cc[c]cc2)[nH]1 + amino radical, [NH2] | 104.2
C-C: [CH2]OC + Nc1ccc(-c2cc[c][nH]2)cc1 | 108.1
C-H: COCc1ccc(-c2[c]cc(N)cc2)[nH]1 + hydrogen atom, [H] | 111.6
C-H: COCc1ccc(-c2c[c]c(N)cc2)[nH]1 + hydrogen atom, [H] | 113.1
C-H: COCc1c[c]c(-c2ccc(N)cc2)[nH]1 + hydrogen atom, [H] | 119.0
C-H: COCc1[c]cc(-c2ccc(N)cc2)[nH]1 + hydrogen atom, [H] | 119.2
C-C: COCc1cc[c][nH]1 + Nc1cc[c]cc1 | 127.2